Enthalpies of homolysis of CC(=O)C(=O)CC1CC1 (calculated, gas phase, 298.15 K, ±0.02 eV):

| bond | radicals formed | enthalpy of homolysis (eV) |
| --- | --- | --- |
| C-C | C[C]=O + O=[C]CC1CC1 | 3.182 |
| C-C | CC(=O)[C]=O + [CH2]C1CC1 | 3.510 |
| C-C | [CH3] + O=[C]C(=O)CC1CC1 | 3.647 |
| C-H | CC(=O)C(=O)[CH]C1CC1 + [H] | 3.702 |
| C-C | [CH2]C(=O)C(C)=O + [CH]1CC1 | 3.955 |
| C-H | [CH2]C(=O)C(=O)CC1CC1 + [H] | 4.127 |
| C-H | CC(=O)C(=O)C[C]1CC1 + [H] | 4.620 |
| C-H | CC(=O)C(=O)CC1[CH]C1 + [H] | 4.718 |